**Bonds broken and formed, calculated (isolated molecules, 298.15 K, bond dissociation enthalpies in kJ/mol, from a machine-learned potential, ±2 kJ/mol)**

CC(=O)Nc1cccc(C(C)=O)n1 + S -> CC(=O)S + CC(=O)c1cccc(N)n1; broken C-N in CC(=O)Nc1cccc(C(C)=O)n1 366, S-H in S 380; formed C-S in CC(=O)S 310, N-H in CC(=O)c1cccc(N)n1 400; ΔH 746 - 710 = 36 kJ/mol